Relaxed molecules, computed positions (Å). Atoms in the order of the SMILES, hydrogens last

COc1ccc([C@H](C=O)/C=C/S(C)(=O)=O)cc1

Bonds of each atom but hydrogen, with their lengths:
C1: O2 1.416, H18 1.084, H19 1.090, H20 1.092
O2: C1 1.416, C3 1.356
C3: O2 1.356, C4 1.391, C17 1.398
C4: C3 1.391, C5 1.395, H21 1.079
C5: C4 1.395, C6 1.388, H22 1.082
C6: C5 1.388, C7 1.510, C16 1.399
C7: C6 1.510, C8 1.519, C10 1.501, H23 1.098
C8: C7 1.519, O9 1.205, H24 1.103
O9: C8 1.205
C10: C7 1.501, C11 1.329, H25 1.083
C11: C10 1.329, S12 1.754, H26 1.083
S12: C11 1.754, C13 1.766, O14 1.433, O15 1.434
C13: S12 1.766, H27 1.087, H28 1.088, H29 1.086
O14: S12 1.433
O15: S12 1.434
C16: C6 1.399, C17 1.383, H30 1.082
C17: C3 1.398, C16 1.383, H31 1.080

Double bonds: C8=O9, C10=C11, S12=O14, S12=O15
Aromatic bonds: C3:C4, C3:C17, C4:C5, C5:C6, C6:C16, C16:C17

{"atoms": ["C", "O", "C", "C", "C", "C", "C", "C", "O", "C", "C", "S", "C", "O", "O", "C", "C", "H", "H", "H", "H", "H", "H", "H", "H", "H", "H", "H", "H", "H", "H"],
 "positions": [[1.695, -0.266, -4.727], [1.06, -1.118, -3.791], [1.122, -0.753, -2.487], [1.768, 0.386, -2.017], [1.766, 0.659, -0.649], [1.13, -0.18, 0.255], [1.104, 0.134, 1.732], [1.565, -1.092, 2.502], [0.884, -1.692, 3.295], [-0.213, 0.629, 2.255], [-1.261, 0.926, 1.493], [-2.718, 1.58, 2.219], [-3.864, 0.243, 2.084], [-2.476, 1.815, 3.612], [-3.18, 2.642, 1.374], [0.488, -1.323, -0.234], [0.482, -1.61, -1.587], [1.532, -0.718, -5.699], [1.257, 0.732, -4.711], [2.767, -0.197, -4.532], [2.268, 1.064, -2.691], [2.265, 1.55, -0.292], [1.859, 0.907, 1.927], [2.588, -1.426, 2.259], [-0.296, 0.766, 3.326], [-1.283, 0.828, 0.415], [-3.972, -0.024, 1.036], [-4.808, 0.614, 2.477], [-3.501, -0.593, 2.674], [-0.016, -1.991, 0.452], [-0.009, -2.491, -1.972]]}

O=C(/C=C\CCl)OCC1CC1

Bonds of each atom but hydrogen, with their lengths:
O1: C2 1.210
C2: O1 1.210, C3 1.478, O7 1.342
C3: C2 1.478, C4 1.338, H12 1.079
C4: C3 1.338, C5 1.491, H13 1.083
C5: C4 1.491, Cl6 1.792, H14 1.087, H15 1.081
Cl6: C5 1.792
O7: C2 1.342, C8 1.443
C8: O7 1.443, C9 1.494, H16 1.088, H17 1.088
C9: C8 1.494, C10 1.501, C11 1.503, H18 1.080
C10: C9 1.501, C11 1.502, H19 1.080, H20 1.078
C11: C9 1.503, C10 1.502, H21 1.078, H22 1.080

Double bonds: O1=C2, C3=C4

{"atoms": ["O", "C", "C", "C", "C", "Cl", "O", "C", "C", "C", "C", "H", "H", "H", "H", "H", "H", "H", "H", "H", "H", "H"],
 "positions": [[1.347, -0.298, -0.638], [0.779, 0.692, -0.237], [0.672, 1.988, -0.94], [1.093, 2.215, -2.19], [1.75, 1.236, -3.102], [1.104, 1.44, -4.761], [0.153, 0.76, 0.948], [0.173, -0.456, 1.725], [-0.837, -1.446, 1.243], [-2.281, -1.219, 1.585], [-1.512, -2.313, 2.269], [0.208, 2.785, -0.38], [0.96, 3.21, -2.597], [2.818, 1.428, -3.166], [1.585, 0.211, -2.801], [-0.064, -0.13, 2.736], [1.179, -0.869, 1.698], [-0.618, -1.898, 0.287], [-2.518, -0.337, 2.162], [-3.022, -1.499, 0.854], [-1.727, -3.334, 1.998], [-1.241, -2.166, 3.304]]}

C[C@H](OS(C)(=O)=O)c1ccc(C#N)cc1

Bonds of each atom but hydrogen, with their lengths:
C1: C2 1.512, H16 1.088, H17 1.088, H18 1.088
C2: C1 1.512, O3 1.459, C8 1.505, H19 1.087
O3: C2 1.459, S4 1.587
S4: O3 1.587, C5 1.758, O6 1.427, O7 1.419
C5: S4 1.758, H20 1.085, H21 1.086, H22 1.085
O6: S4 1.427
O7: S4 1.419
C8: C2 1.505, C9 1.397, C15 1.391
C9: C8 1.397, C10 1.386, H23 1.080
C10: C9 1.386, C11 1.398, H24 1.081
C11: C10 1.398, C12 1.435, C14 1.394
C12: C11 1.435, N13 1.158
N13: C12 1.158
C14: C11 1.394, C15 1.389, H25 1.080
C15: C8 1.391, C14 1.389, H26 1.082

Double bonds: S4=O6, S4=O7
Triple bond: C12#N13
Aromatic bonds: C8:C9, C8:C15, C9:C10, C10:C11, C11:C14, C14:C15

{"atoms": ["C", "C", "O", "S", "C", "O", "O", "C", "C", "C", "C", "C", "N", "C", "C", "H", "H", "H", "H", "H", "H", "H", "H", "H", "H", "H"],
 "positions": [[2.536, -1.354, -0.517], [1.278, -0.636, -0.95], [1.677, 0.75, -1.169], [0.764, 1.676, -2.079], [-0.264, 2.488, -0.906], [-0.049, 0.844, -2.905], [1.642, 2.638, -2.642], [0.166, -0.697, 0.063], [0.364, -0.221, 1.361], [-0.67, -0.243, 2.283], [-1.918, -0.75, 1.91], [-2.992, -0.77, 2.862], [-3.859, -0.782, 3.63], [-2.124, -1.229, 0.617], [-1.081, -1.196, -0.3], [2.922, -0.939, 0.412], [2.314, -2.408, -0.361], [3.3, -1.26, -1.286], [0.922, -1.025, -1.901], [-0.868, 3.194, -1.467], [-0.893, 1.753, -0.412], [0.371, 3.008, -0.196], [1.324, 0.184, 1.646], [-0.522, 0.128, 3.287], [-3.094, -1.613, 0.336], [-1.243, -1.54, -1.313]]}

C[S@](=O)[C@@H]1CC[C@H](C(F)F)C1

Bonds of each atom but hydrogen, with their lengths:
C1: S2 1.794, H12 1.088, H13 1.087, H14 1.088
S2: C1 1.794, O3 1.489, C4 1.824
O3: S2 1.489
C4: S2 1.824, C5 1.530, C11 1.535, H15 1.091
C5: C4 1.530, C6 1.527, H16 1.090, H17 1.092
C6: C5 1.527, C7 1.537, H18 1.087, H19 1.090
C7: C6 1.537, C8 1.503, C11 1.546, H20 1.091
C8: C7 1.503, F9 1.362, F10 1.365, H21 1.089
F9: C8 1.362
F10: C8 1.365
C11: C4 1.535, C7 1.546, H22 1.090, H23 1.087

Double bond: S2=O3

{"atoms": ["C", "S", "O", "C", "C", "C", "C", "C", "F", "F", "C", "H", "H", "H", "H", "H", "H", "H", "H", "H", "H", "H", "H"],
 "positions": [[-0.381, 0.704, -2.96], [-0.414, -0.714, -1.861], [-1.688, -0.617, -1.097], [0.926, -0.175, -0.747], [1.323, -1.339, 0.164], [0.306, -1.279, 1.302], [0.095, 0.225, 1.538], [-1.314, 0.524, 1.966], [-1.588, -0.109, 3.141], [-1.458, 1.861, 2.2], [0.446, 0.928, 0.206], [-0.523, 1.617, -2.386], [-1.208, 0.569, -3.653], [0.562, 0.72, -3.502], [1.737, 0.137, -1.406], [1.337, -2.297, -0.355], [2.329, -1.154, 0.546], [0.64, -1.794, 2.199], [-0.633, -1.73, 0.98], [0.75, 0.581, 2.334], [-2.056, 0.223, 1.228], [-0.42, 1.459, -0.19], [1.235, 1.661, 0.354]]}